Enthalpies of isomers (computed, gas phase, 298.15 K)

**C10H24N2OSi (±0.2 kcal/mol)**

isomer	ΔH relative to the lowest isomer listed (kcal/mol)
C[Si](C)(CO)[C@H]1CCC[C@H](N)CCN1	0.0
C[Si](C)(CO)[C@H]1CCC[C@@H](N)CCN1	0.5

**C17H25NS (±0.3 kcal/mol)**

isomer	ΔH relative to the lowest isomer listed (kcal/mol)
NCc1cccc(S[C@H]2CCC[C@H]3CCCC[C@@H]32)c1	0.0
NCc1cccc(S[C@H]2CCC[C@@H]3CCCC[C@@H]32)c1	2.8
NCc1cccc(S[C@H]2CCC[C@@H]3CCCC[C@H]32)c1	7.6
NCc1cccc(S[C@H]2CCC[C@H]3CCCC[C@H]32)c1	8.1

**C8H6N4O3S (±0.7 kcal/mol)**

isomer	ΔH relative to the lowest isomer listed (kcal/mol)
O=C(O)[C@H](Oc1nnsn1)c1ccccn1	0.0
C=Cc1noc(C(=O)Oc2nsc(C)n2)n1	22.0
O=Cn1ncnc1S(=O)(=O)c1cccnc1	22.2
COC(=O)c1ccncc1Oc1nnns1	29.2
CSc1c([N+](=O)[O-])cc(C=O)c2nn[nH]c12	74.9

**C11H12O5S (±0.3 kcal/mol)**

isomer	ΔH relative to the lowest isomer listed (kcal/mol)
CS(=O)(=O)[C@H](O)/C=C/C(=O)Oc1ccccc1	0.0
CS(=O)(=O)[C@H](O)/C=C\C(=O)Oc1ccccc1	0.1